## Deprotonation enthalpies (computed, gas phase, 298.15 K, from a machine-learned potential, ±0.5 kcal/mol)

### NC(N)=O (urea)

| ion formed | atom | deprotonation enthalpy (kcal/mol) |
| --- | --- | --- |
| [NH-]C(N)=O | N | 363.0 |

### NCNC(=O)NC(=O)O

| ion formed | atom | deprotonation enthalpy (kcal/mol) |
| --- | --- | --- |
| NCNC(=O)NC(=O)[O-] | O | 326.5 |
| NC[N-]C(=O)NC(=O)O | N | 338.3 |
| NCNC(=O)[N-]C(=O)O | N | 338.5 |

### NCNC(=O)NCC(=O)O

| ion formed | atom | deprotonation enthalpy (kcal/mol) |
| --- | --- | --- |
| NCNC(=O)NCC(=O)[O-] | O | 331.5 |
| NCNC(=O)[N-]CC(=O)O | N | 337.5 |
| NC[N-]C(=O)NCC(=O)O | N | 339.7 |
| NCNC(=O)N[CH-]C(=O)O | C | 351.6 |

### NCNC(=O)NCCl

| ion formed | atom | deprotonation enthalpy (kcal/mol) |
| --- | --- | --- |
| NC[N-]C(=O)NCCl | N | 347.5 |